# Bond lengths and angles, computed (gas phase, atoms numbered as in the SMILES, hydrogens last)

## C[S@](=O)[C@@H]1N[C@H]1C(F)F

bond	length (Å)
C1-S2	1.793
S2=O3	1.485
S2-C4	1.803
C4-N5	1.454
N5-C6	1.466
C6-C7	1.491
C7-F8	1.362
C7-F9	1.355
C6-C4	1.473

angle	value (degrees)
C1-S2-O3	107.5
C1-S2-C4	95.9
O3-S2-C4	104.4
S2-C4-N5	115.6
S2-C4-C6	116.5
N5-C4-C6	60.1
C4-N5-C6	60.6
N5-C6-C7	115.1
N5-C6-C4	59.3
C7-C6-C4	119.2
C6-C7-F8	109.6
C6-C7-F9	110.3
F8-C7-F9	106.9

## C[S@](=O)[C@@H]1N[C@@H]1C(F)F

bond	length (Å)
C1-S2	1.794
S2=O3	1.486
S2-C4	1.801
C4-N5	1.457
N5-C6	1.470
C6-C7	1.496
C7-F8	1.358
C7-F9	1.366
C6-C4	1.481

angle	value (degrees)
C1-S2-O3	108.2
C1-S2-C4	97.1
O3-S2-C4	106.2
S2-C4-N5	116.0
S2-C4-C6	124.1
N5-C4-C6	60.0
C4-N5-C6	60.8
N5-C6-C7	120.2
N5-C6-C4	59.2
C7-C6-C4	123.4
C6-C7-F8	108.5
C6-C7-F9	109.0
F8-C7-F9	106.5

## C[S@](=O)[C@H]1N[C@H]1C1CC1

bond	length (Å)
C1-S2	1.796
S2=O3	1.488
S2-C4	1.803
C4-N5	1.460
N5-C6	1.477
C6-C7	1.487
C7-C8	1.504
C8-C9	1.502
C6-C4	1.478
C9-C7	1.504

angle	value (degrees)
C1-S2-O3	105.8
C1-S2-C4	94.9
O3-S2-C4	105.7
S2-C4-N5	116.5
S2-C4-C6	119.8
N5-C4-C6	60.3
C4-N5-C6	60.4
N5-C6-C7	121.7
N5-C6-C4	59.2
C7-C6-C4	123.8
C6-C7-C8	117.5
C6-C7-C9	117.7
C8-C7-C9	59.9
C7-C8-C9	60.1

## C[S@](=O)[C@@H]1N[C@@H]1C1CC1

bond	length (Å)
C1-S2	1.797
S2=O3	1.486
S2-C4	1.802
C4-N5	1.461
N5-C6	1.474
C6-C7	1.487
C7-C8	1.506
C8-C9	1.502
C6-C4	1.483
C9-C7	1.503

angle	value (degrees)
C1-S2-O3	107.9
C1-S2-C4	96.7
O3-S2-C4	106.6
S2-C4-N5	116.0
S2-C4-C6	122.9
N5-C4-C6	60.1
C4-N5-C6	60.7
N5-C6-C7	121.2
N5-C6-C4	59.2
C7-C6-C4	124.4
C6-C7-C8	117.9
C6-C7-C9	117.3
C8-C7-C9	59.9
C7-C8-C9	60.0

## C[S@](=O)[C@@H]1N[C@H]1C1CCC1

bond	length (Å)
C1-S2	1.795
S2=O3	1.486
S2-C4	1.800
C4-N5	1.458
N5-C6	1.474
C6-C7	1.498
C7-C8	1.547
C8-C9	1.544
C9-C10	1.545
C6-C4	1.475
C10-C7	1.545

angle	value (degrees)
C1-S2-O3	107.2
C1-S2-C4	96.1
O3-S2-C4	104.9
S2-C4-N5	115.1
S2-C4-C6	118.0
N5-C4-C6	60.3
C4-N5-C6	60.4
N5-C6-C7	116.8
N5-C6-C4	59.2
C7-C6-C4	121.5
C6-C7-C8	117.8
C6-C7-C10	119.2
C8-C7-C10	88.2
C7-C8-C9	88.2

## C[S@](=O)[C@@H]1N[C@@H]1CC(=O)O

bond	length (Å)
C1-S2	1.793
S2=O3	1.488
S2-C4	1.797
C4-N5	1.462
N5-C6	1.475
C6-C7	1.504
C7-C8	1.500
C8=O9	1.206
C8-O10	1.345
C6-C4	1.480

angle	value (degrees)
C1-S2-O3	108.5
C1-S2-C4	96.9
O3-S2-C4	107.0
S2-C4-N5	116.3
S2-C4-C6	124.7
N5-C4-C6	60.2
C4-N5-C6	60.5
N5-C6-C7	119.8
N5-C6-C4	59.3
C7-C6-C4	125.3
C6-C7-C8	112.3
C7-C8-O9	125.8
C7-C8-O10	111.7
O9-C8-O10	122.5